## Calculated geometry (isolated molecules, Å, at the energy minimum)

24
C7H13NO2S
H -1.823 0.143 -1.106
H 2.775 3.382 1.524
C 1.537 2.527 0.451
H -1.479 0.674 0.540
H 2.240 -0.372 -0.488
S -1.594 -2.264 0.710
C 0.029 1.203 -0.900
H -0.035 -1.562 -0.945
C -1.033 0.252 -0.363
C 0.738 -0.925 0.952
C 1.768 0.054 0.404
O 1.040 3.586 0.127
H 1.215 -1.886 1.147
H -3.297 -1.602 -0.883
H 0.351 -0.545 1.901
C -0.418 -1.102 -0.027
O 2.594 2.463 1.302
H -3.412 -3.291 -0.377
C -2.725 -2.501 -0.671
H -2.185 -2.819 -1.560
N 1.129 1.307 0.041
H -0.370 2.200 -1.057
H 2.543 0.249 1.135
H 0.413 0.830 -1.856
SMILES: CSC1CCN(C(=O)O)CC1

33
C10H21NS
C 0.548 -2.065 -2.325
H -1.178 2.366 1.034
H -2.160 1.287 0.046
H -0.382 0.383 -3.213
C -1.263 1.342 0.668
C -0.153 -1.287 0.402
H -1.377 -1.779 2.102
H 2.547 0.376 -0.905
H -0.634 2.925 3.163
H -2.381 0.529 2.327
H -0.056 2.285 4.705
C -0.054 1.011 -0.196
C 2.290 -0.615 -1.278
H 2.466 -1.338 -0.481
S -0.147 0.552 3.109
H 0.859 1.153 0.401
C -1.425 0.363 1.825
H -0.508 -2.153 -2.577
H 0.808 -2.854 -1.622
N -0.153 -0.350 -0.720
C 0.841 -0.668 -1.774
H -2.267 -1.227 0.677
H 1.029 1.315 -2.686
H 1.240 -0.029 -3.791
H 2.972 -0.850 -2.096
C -1.373 -1.060 1.282
H 0.759 -1.193 1.012
H -1.732 1.993 4.211
H -0.024 1.714 -1.023
C -0.707 2.090 3.856
C 0.668 0.318 -2.930
H -0.189 -2.305 0.023
H 1.137 -2.229 -3.226
SMILES: CSC1CCN(C(C)(C)C)CC1